Tautomeric equilibria (computed, isolated molecules, 298.15 K, from a machine-learned potential, ±0.016 eV):

| tautomer A | tautomer B | ΔH (A to B) (eV) | ΔG (A to B) (eV) |
| --- | --- | --- | --- |
| C=C(O)OC(C)CO | CC(=O)OC(C)CO | -1.167 | -1.208 |